**Bond strengths (calculated, gas phase, 298.15 K, machine-learned potential, ±0.4 kcal/mol)**

OCc1nnn[nH]1

bond  radicals formed         bond dissociation enthalpy (kcal/mol)
C-O   [OH] + [CH2]c1nnn[nH]1  85.1
C-H   O[CH]c1nnn[nH]1 + [H]   86.4
O-H   [O]Cc1nnn[nH]1 + [H]    106.3
C-C   [CH2]O + [c]1nnn[nH]1   110.5
N-H   OCC1=NN=N[N]1 + [H]     110.7

N#CCC1CN1

bond  radicals formed      bond dissociation enthalpy (kcal/mol)
C-C   [CH2]C#N + [CH]1CN1  89.7
C-H   N#C[CH]C1CN1 + [H]   90.3
N-H   N#CCC1C[N]1 + [H]    95.8
C-H   N#CC[C]1CN1 + [H]    104.0
C-H   N#CCC1[CH]N1 + [H]   105.2
C-C   [C]#N + [CH2]C1CN1   117.6

C#CCO[SiH3]

bond  radicals formed       bond dissociation enthalpy (kcal/mol)
C-O   C#C[CH2] + [O][SiH3]  82.0
C-H   C#C[CH]O[SiH3] + [H]  84.1
Si-H  C#CCO[SiH2] + [H]     92.9
O-Si  C#CC[O] + [SiH3]      112.6
C-C   [C]#C + [CH2]O[SiH3]  119.5
C-H   [C]#CCO[SiH3] + [H]   133.4

NCOCO

bond  radicals formed   bond dissociation enthalpy (kcal/mol)
C-O   [CH2]N + [O]CO    82.8
C-N   [NH2] + [CH2]OCO  88.7
C-O   NC[O] + [CH2]O    88.7
C-H   N[CH]OCO + [H]    95.1
C-H   NCO[CH]O + [H]    95.8
C-O   [CH2]OCN + [OH]   97.2
N-H   [NH]COCO + [H]    102.1
O-H   NCOC[O] + [H]     105.0

NCC1CCNCC1N

bond  radicals formed         bond dissociation enthalpy (kcal/mol)
C-C   [CH2]N + NC1[CH]CCNC1   82.1
C-N   [NH2] + [CH2]C1CCNCC1N  85.3
C-N   NCC1[CH]CNCC1 + [NH2]   87.3
C-H   N[CH]C1CCNCC1N + [H]    90.3
C-H   NCC1CCN[CH]C1N + [H]    91.3
C-H   NCC1C[CH]NCC1N + [H]    91.4
C-H   NCC1CCNC[C]1N + [H]     93.1
N-H   NCC1CC[N]CC1N + [H]     94.3
C-H   NC[C]1CCNCC1N + [H]     97.3
N-H   [NH]CC1CCNCC1N + [H]    98.6
C-H   NCC1[CH]CNCC1N + [H]    99.2
N-H   [NH]C1CNCCC1CN + [H]    100.5

C#Cc1ncccn1

bond  radicals formed      bond dissociation enthalpy (kcal/mol)
C-H   C#Cc1n[c]ccn1 + [H]  106.8
C-H   C#Cc1nc[c]cn1 + [H]  114.7
C-C   [C]#C + [c]1ncccn1   132.9
C-H   [C]#Cc1ncccn1 + [H]  133.9